## Calculated conformers (gas phase, atoms numbered as in the SMILES, hydrogens last, from a machine-learned potential, ±0.4 kJ/mol)

### O=C(O)CNc1ccco1

conformer,shape,relative energy (kJ/mol)
1,O1-C2-O3-H11 1°; O1-C2-C4-N5 13°; C2-C4-N5-C6 -163°; C4-N5-C6-C7 -15°,0.00
2,O1-C2-O3-H11 1°; O1-C2-C4-N5 21°; C2-C4-N5-C6 71°; C4-N5-C6-C7 16°,1.74
3,O1-C2-O3-H11 1°; O1-C2-C4-N5 13°; C2-C4-N5-C6 -155°; C4-N5-C6-C7 145°,3.93
4,O1-C2-O3-H11 1°; O1-C2-C4-N5 14°; C2-C4-N5-C6 70°; C4-N5-C6-C7 -147°,5.10
5,O1-C2-O3-H11 -177°; O1-C2-C4-N5 161°; C2-C4-N5-C6 -84°; C4-N5-C6-C7 17°,5.68

### CS[C@@H]1[C@H](OCc2cnccn2)C[C@@H](C)C[C@@H]1N(C)C

conformer,shape,relative energy (kJ/mol)
1,C1-S2-C3-C4 -80°; C3-C4-O5-C6 79°; C4-O5-C6-C7 74°; O5-C6-C7-C8 23°; C16-C17-N18-C19 67°; S2 on C3 axial; O5 on C4 equatorial; C15 on C14 axial; N18 on C17 equatorial,0.00
2,C1-S2-C3-C4 -84°; C3-C4-O5-C6 149°; C4-O5-C6-C7 173°; O5-C6-C7-C8 -10°; C16-C17-N18-C19 -175°; S2 on C3 equatorial; O5 on C4 axial; C15 on C14 equatorial; N18 on C17 axial,6.13
3,C1-S2-C3-C4 -82°; C3-C4-O5-C6 117°; C4-O5-C6-C7 -177°; O5-C6-C7-C8 2°; C16-C17-N18-C19 62°; S2 on C3 equatorial; O5 on C4 axial; C15 on C14 equatorial; N18 on C17 axial,7.86
4,C1-S2-C3-C4 -148°; C3-C4-O5-C6 174°; C4-O5-C6-C7 103°; O5-C6-C7-C8 18°; C16-C17-N18-C19 60°; S2 on C3 equatorial; O5 on C4 axial; C15 on C14 equatorial; N18 on C17 axial,9.89
5,C1-S2-C3-C4 64°; C3-C4-O5-C6 155°; C4-O5-C6-C7 -177°; O5-C6-C7-C8 10°; C16-C17-N18-C19 -38°; S2 on C3 equatorial; O5 on C4 axial; C15 on C14 equatorial; N18 on C17 axial,11.57

### CC(=O)Nc1ccnc(C#N)c1

conformer,shape,relative energy (kJ/mol)
1,C1-C2-N4-C5 178°; C2-N4-C5-C6 2°,0.00
2,C1-C2-N4-C5 177°; C2-N4-C5-C6 -179°,1.63
3,C1-C2-N4-C5 0°; C2-N4-C5-C6 180°,16.66
4,C1-C2-N4-C5 -1°; C2-N4-C5-C6 0°,17.63

### CO[C@H]1CC[C@H](c2ccco2)CC1

conformer,shape,relative energy (kJ/mol)
1,C1-O2-C3-C4 164°; C5-C6-C7-C8 117°; O2 on C3 equatorial; C7 on C6 equatorial,0.00
2,C1-O2-C3-C4 164°; C5-C6-C7-C8 -59°; O2 on C3 equatorial; C7 on C6 equatorial,4.51
3,C1-O2-C3-C4 -63°; C5-C6-C7-C8 118°; O2 on C3 equatorial; C7 on C6 equatorial,8.98
4,C1-O2-C3-C4 173°; C5-C6-C7-C8 121°,21.08
5,C1-O2-C3-C4 80°; C5-C6-C7-C8 121°,22.80